## Conformers (calculated, isolated molecules, atoms numbered as in the SMILES, hydrogens last, ±0.1 kcal/mol)

### COc1cc(F)c(OC(F)(F)F)c(CCO)c1O

conformer: shape, relative energy (kcal/mol)
1: C1-O2-C3-C4 0°; C5-C7-O8-C9 -86°; C7-O8-C9-F10 179°; C7-C13-C14-C15 89°; C13-C14-C15-O16 54°, 0.00
2: C1-O2-C3-C4 0°; C5-C7-O8-C9 85°; C7-O8-C9-F10 -172°; C7-C13-C14-C15 102°; C13-C14-C15-O16 52°, 0.75
3: C1-O2-C3-C4 -1°; C5-C7-O8-C9 -73°; C7-O8-C9-F10 3°; C7-C13-C14-C15 -102°; C13-C14-C15-O16 59°, 1.30
4: C1-O2-C3-C4 0°; C5-C7-O8-C9 -73°; C7-O8-C9-F10 111°; C7-C13-C14-C15 -91°; C13-C14-C15-O16 -179°, 1.97

### COc1cc(F)c[nH]1

1: C1-O2-C3-C4 0°, 0.00
2: C1-O2-C3-C4 -180°, 3.79

### COc1cc(F)cc(C(C)C)c1

1: C1-O2-C3-C4 0°; C7-C8-C9-C10 62°, 0.00
2: C1-O2-C3-C4 1°; C7-C8-C9-C10 -117°, 0.17
3: C1-O2-C3-C4 -179°; C7-C8-C9-C10 -118°, 0.19
4: C1-O2-C3-C4 -180°; C7-C8-C9-C10 63°, 0.26

### COc1cc(F)cc(OC(F)(F)F)c1S

1: C1-O2-C3-C4 0°; C7-C8-O9-C10 -74°; C8-O9-C10-F11 69°; C8-C14-S15-H21 -178°, 0.00
2: C1-O2-C3-C4 0°; C7-C8-O9-C10 -72°; C8-O9-C10-F11 -49°; C8-C14-S15-H21 4°, 0.29
3: C1-O2-C3-C4 -1°; C7-C8-O9-C10 -1°; C8-O9-C10-F11 61°; C8-C14-S15-H21 179°, 0.36
4: C1-O2-C3-C4 1°; C7-C8-O9-C10 -5°; C8-O9-C10-F11 -178°; C8-C14-S15-H21 0°, 0.64

### COc1cc(F)ncc1S(=O)(=O)NCCC(C)(C)C

1: C1-O2-C3-C4 2°; C8-C9-S10-O11 -126°; C9-S10-N13-C14 -64°; S10-N13-C14-C15 99°; N13-C14-C15-C16 -176°, 0.00
2: C1-O2-C3-C4 4°; C8-C9-S10-O11 -123°; C9-S10-N13-C14 -61°; S10-N13-C14-C15 -167°; N13-C14-C15-C16 -85°, 0.41
3: C1-O2-C3-C4 4°; C8-C9-S10-O11 -126°; C9-S10-N13-C14 -68°; S10-N13-C14-C15 96°; N13-C14-C15-C16 84°, 0.66
4: C1-O2-C3-C4 5°; C8-C9-S10-O11 -123°; C9-S10-N13-C14 -64°; S10-N13-C14-C15 -88°; N13-C14-C15-C16 -64°, 1.83
5: C1-O2-C3-C4 -1°; C8-C9-S10-O11 -129°; C9-S10-N13-C14 -94°; S10-N13-C14-C15 167°; N13-C14-C15-C16 -86°, 2.00

### COc1cc(N(C)C)nnc1[C@H](C)C[C@@H](C)CBr

1: C1-O2-C3-C4 1°; C4-C5-N6-C7 -167°; N10-C11-C12-C13 -119°; C11-C12-C14-C15 -52°; C12-C14-C15-C16 -179°, 0.00
2: C1-O2-C3-C4 -5°; C4-C5-N6-C7 168°; N10-C11-C12-C13 -121°; C11-C12-C14-C15 -61°; C12-C14-C15-C16 -49°, 0.27
3: C1-O2-C3-C4 -1°; C4-C5-N6-C7 -167°; N10-C11-C12-C13 -113°; C11-C12-C14-C15 -43°; C12-C14-C15-C16 180°, 0.91
4: C1-O2-C3-C4 0°; C4-C5-N6-C7 -168°; N10-C11-C12-C13 96°; C11-C12-C14-C15 -178°; C12-C14-C15-C16 56°, 1.74
5: C1-O2-C3-C4 0°; C4-C5-N6-C7 -168°; N10-C11-C12-C13 -118°; C11-C12-C14-C15 -59°; C12-C14-C15-C16 -51°, 2.08